Distorted molecules: computed positions (Å), displacements from the relaxed shape (Å), forces (eV/Å, ±0.009) and work on the way back, half of force times distance (eV); atoms in the order of the SMILES, hydrogens last

C=C[C@H](N)N/C=C\C(C)=O:

Positions:
C1 1.159 -0.809 2.286
C2 0.260 -1.728 2.093
C3 -0.620 -1.785 0.918
N4 -0.454 -3.132 0.338
N5 -0.432 -0.737 0.017
C6 -1.172 0.392 -0.021
C7 -0.805 1.626 -0.768
C8 0.424 1.717 -1.406
C9 0.667 3.037 -2.144
O10 1.204 0.839 -1.477
H11 1.741 -0.827 3.246
H12 1.175 0.030 1.739
H13 0.178 -2.577 2.677
H14 -1.713 -1.686 1.184
H15 -0.989 -3.213 -0.586
H16 0.442 -3.269 -0.067
H17 0.484 -0.591 -0.571
H18 -2.084 0.314 0.492
H19 -1.557 2.391 -0.684
H20 0.163 3.875 -1.627
H21 0.124 2.961 -3.071
H22 1.640 3.095 -2.318

Displacements:
C1 0.027 -0.049 -0.042
C2 -0.010 0.014 0.016
C3 0.004 0.023 0.053
N4 0.011 -0.021 0.082
N5 -0.031 -0.032 0.065
C6 -0.015 -0.009 0.037
C7 0.051 0.072 -0.039
C8 0.046 0.011 0.052
C9 0.046 0.021 0.021
O10 -0.018 0.036 0.057
H11 -0.009 -0.045 0.032
H12 -0.068 -0.054 0.077
H13 0.004 0.004 -0.078
H14 -0.049 0.039 -0.011
H15 0.023 -0.042 0.007
H16 -0.062 -0.002 -0.078
H17 -0.003 0.018 -0.035
H18 -0.009 -0.022 -0.024
H19 0.000 0.019 0.005
H20 -0.027 0.022 -0.005
H21 -0.028 -0.013 0.078
H22 -0.049 -0.065 -0.019

Forces:
C1 1.159 -1.229 4.021
C2 -0.499 -0.212 -0.879
C3 -1.873 -1.473 -0.329
N4 -2.037 -0.024 -2.080
N5 2.335 2.899 -3.079
C6 2.342 2.060 -2.507
C7 -2.965 -4.012 3.528
C8 -2.515 4.513 -0.985
C9 -4.527 -0.585 1.352
O10 3.703 -4.047 -0.191
H11 -0.346 -0.011 -1.278
H12 0.399 2.862 -2.078
H13 -0.062 -1.417 1.351
H14 0.976 -0.413 0.251
H15 0.172 0.364 1.942
H16 1.538 0.180 0.395
H17 -1.757 -0.426 1.446
H18 -1.204 0.230 0.722
H19 0.220 0.288 -0.249
H20 0.830 -0.282 -0.080
H21 -0.066 -0.149 -0.586
H22 4.177 0.885 -0.689

Work:
C1 0.039
C2 0.006
C3 0.029
N4 0.096
N5 0.183
C6 0.073
C7 0.289
C8 0.059
C9 0.096
O10 0.112
H11 0.019
H12 0.171
H13 0.056
H14 0.033
H15 -0.001
H16 0.063
H17 0.027
H18 0.006
H19 -0.002
H20 0.014
H21 0.021
H22 0.125

Sum of the work: 1.512 eV. Energy above the relaxed shape: 1.543 eV

CC(=O)[C@H](O)/C=C/C(=O)N(C)C:

Positions:
C1 -1.868 2.760 -1.948
C2 -0.536 2.214 -2.370
O3 -0.341 1.874 -3.499
C4 0.491 1.991 -1.294
O5 1.663 1.365 -1.930
C6 -0.047 1.136 -0.257
C7 0.413 -0.088 0.102
C8 -0.267 -0.785 1.217
O9 -1.245 -0.370 1.802
N10 0.287 -2.026 1.586
C11 -0.287 -2.749 2.737
C12 1.582 -2.557 1.113
H13 -2.385 3.155 -2.822
H14 -1.732 3.592 -1.206
H15 -2.444 1.987 -1.476
H16 0.756 2.935 -0.886
H17 1.440 1.360 -2.834
H18 -0.856 1.579 0.368
H19 1.237 -0.488 -0.489
H20 -0.461 -3.783 2.533
H21 0.402 -2.619 3.609
H22 -1.231 -2.252 2.959
H23 1.698 -2.283 0.075
H24 2.373 -2.227 1.707
H25 1.451 -3.719 1.073

Displacements:
C1 0.001 -0.032 -0.001
C2 0.023 0.011 0.006
O3 -0.031 -0.037 0.026
C4 -0.021 0.031 0.015
O5 0.024 -0.015 -0.035
C6 0.002 0.004 -0.065
C7 0.020 -0.001 -0.008
C8 -0.015 0.037 -0.018
O9 -0.019 -0.018 -0.008
N10 0.019 0.010 0.006
C11 0.002 -0.033 0.005
C12 0.062 0.022 0.018
H13 0.011 -0.022 -0.009
H14 -0.011 0.012 0.004
H15 0.025 -0.026 0.000
H16 -0.009 -0.016 0.018
H17 0.005 0.033 0.006
H18 -0.003 0.025 -0.031
H19 0.027 0.012 -0.031
H20 -0.034 -0.012 0.034
H21 0.020 0.016 0.018
H22 0.009 0.011 -0.021
H23 -0.024 -0.005 0.000
H24 0.012 0.051 -0.018
H25 -0.003 -0.054 -0.040

Forces:
C1 0.405 1.645 0.393
C2 -1.341 0.151 0.732
O3 0.615 -0.261 -1.224
C4 2.182 -1.515 -2.191
O5 -0.769 0.967 2.773
C6 -0.864 -1.108 2.451
C7 -0.271 1.388 -1.058
C8 1.172 -2.200 0.617
O9 -0.503 0.669 -0.078
N10 -0.001 0.091 -0.125
C11 0.545 2.013 0.312
C12 -2.957 -2.207 -1.313
H13 -0.009 -0.178 0.117
H14 -0.172 -0.777 -0.566
H15 -0.306 -0.373 0.193
H16 0.408 1.004 0.412
H17 -0.387 -0.082 -1.951
H18 0.563 -0.484 -0.535
H19 -0.346 -0.021 0.459
H20 0.122 -0.652 -0.312
H21 -0.579 -0.334 -0.532
H22 0.125 -0.175 0.133
H23 0.376 0.154 -0.072
H24 1.387 0.224 0.939
H25 0.606 2.061 0.424

Work:
C1 0.026
C2 0.012
O3 0.021
C4 0.063
O5 0.065
C6 0.083
C7 -0.001
C8 0.055
O9 0.001
N10 0.000
C11 0.032
C12 0.128
H13 -0.001
H14 0.005
H15 -0.001
H16 0.006
H17 0.008
H18 -0.001
H19 0.012
H20 0.003
H21 0.013
H22 0.002
H23 0.005
H24 -0.006
H25 0.065

Sum of the work: 0.595 eV. Energy above the relaxed shape: 0.606 eV

CO[C@H](C)OS(C)(=O)=O:

Positions:
C1 0.387 0.215 -2.443
O2 0.148 1.291 -1.522
C3 -0.542 0.955 -0.443
C4 -0.931 2.097 0.375
O5 0.321 0.050 0.454
S6 -0.236 -1.349 0.914
C7 1.055 -1.824 1.939
O8 -1.355 -1.109 1.680
O9 -0.272 -2.159 -0.159
H10 -0.529 -0.229 -2.857
H11 1.017 0.649 -3.308
H12 1.101 -0.585 -1.930
H13 -1.334 0.315 -0.699
H14 -1.547 2.768 -0.305
H15 -0.034 2.638 0.590
H16 -1.452 1.817 1.278
H17 1.248 -1.064 2.696
H18 2.002 -1.904 1.277
H19 0.850 -2.783 2.335

Displacements:
C1 -0.065 -0.017 -0.006
O2 -0.057 -0.002 0.000
C3 -0.029 0.046 -0.022
C4 -0.013 -0.017 0.001
O5 -0.045 -0.033 0.026
S6 -0.007 -0.050 0.012
C7 -0.062 -0.025 0.029
O8 0.026 -0.045 -0.030
O9 0.069 0.017 0.060
H10 -0.041 -0.025 -0.077
H11 0.032 -0.019 -0.033
H12 0.046 -0.038 0.044
H13 0.032 0.033 0.001
H14 0.021 0.024 -0.076
H15 -0.004 -0.040 -0.061
H16 -0.006 0.018 0.007
H17 0.005 0.010 -0.010
H18 -0.004 -0.033 -0.014
H19 0.002 -0.012 0.023

Forces:
C1 2.938 -0.548 -0.319
O2 1.055 0.256 -1.510
C3 0.300 -2.165 1.365
C4 -0.827 1.812 -1.178
O5 0.488 0.699 -0.245
S6 2.708 4.590 2.747
C7 3.025 0.858 -1.117
O8 -3.472 0.272 2.099
O9 -0.570 -4.617 -5.579
H10 0.188 0.113 0.459
H11 -1.218 -0.512 1.441
H12 -1.849 1.458 -1.017
H13 -1.422 -0.813 -0.309
H14 0.471 -0.746 1.098
H15 0.487 0.441 0.433
H16 -0.157 -0.091 0.025
H17 -0.230 -0.257 0.009
H18 -1.558 0.098 1.084
H19 -0.354 -0.850 0.515

Work:
C1 0.090
O2 0.030
C3 0.069
C4 0.011
O5 0.026
S6 0.108
C7 0.121
O8 0.083
O9 0.226
H10 0.023
H11 0.038
H12 0.093
H13 0.036
H14 0.046
H15 0.023
H16 0.000
H17 0.002
H18 0.006
H19 -0.011

Sum of the work: 1.020 eV. Energy above the relaxed shape: 1.016 eV

CC(=O)N/C=C\COO:

Positions:
C1 0.360 -2.740 -0.941
C2 0.758 -1.859 0.179
O3 1.358 -2.205 1.139
N4 0.378 -0.522 0.020
C5 0.677 0.455 0.966
C6 0.354 1.771 0.879
C7 -0.338 2.380 -0.234
O8 -1.293 1.520 -0.855
O9 -2.349 1.292 0.066
H10 -0.362 -2.293 -1.614
H11 1.234 -2.941 -1.598
H12 0.015 -3.678 -0.568
H13 -0.161 -0.204 -0.767
H14 1.211 0.016 1.831
H15 0.629 2.401 1.752
H16 -0.805 3.306 0.085
H17 0.369 2.614 -1.051
H18 -1.969 0.690 0.694

Displacements:
C1 -0.009 -0.015 0.033
C2 0.010 -0.026 0.001
O3 0.006 0.028 -0.012
N4 -0.001 -0.008 -0.014
C5 -0.004 0.012 -0.031
C6 -0.012 0.030 -0.032
C7 0.006 -0.003 0.011
O8 0.001 -0.002 0.017
O9 0.019 -0.017 -0.005
H10 0.028 -0.007 0.003
H11 -0.027 -0.020 -0.032
H12 0.000 -0.005 0.010
H13 -0.008 0.023 0.004
H14 0.014 -0.018 -0.022
H15 -0.016 0.025 0.015
H16 0.038 0.006 0.020
H17 0.026 -0.004 0.011
H18 -0.004 0.005 0.003

Forces:
C1 0.725 -0.068 -1.513
C2 -1.072 1.930 -1.259
O3 1.181 -0.999 1.796
N4 0.004 0.228 0.005
C5 0.388 -0.004 0.727
C6 1.206 -1.383 2.193
C7 -0.178 0.821 -1.238
O8 0.427 0.118 -0.445
O9 -0.926 0.609 -0.229
H10 -0.333 0.063 0.180
H11 -0.297 0.068 0.636
H12 -0.267 -0.559 0.237
H13 -0.077 -0.272 -0.220
H14 -0.420 0.556 -0.569
H15 -0.220 -0.532 -0.835
H16 -0.264 0.124 -0.150
H17 -0.365 -0.077 0.099
H18 0.489 -0.624 0.586

Work:
C1 0.028
C2 0.031
O3 0.021
N4 0.001
C5 0.012
C6 0.063
C7 0.009
O8 0.004
O9 0.013
H10 0.005
H11 0.007
H12 -0.003
H13 0.003
H14 0.002
H15 0.011
H16 0.006
H17 0.004
H18 0.002

Sum of the work: 0.219 eV. Energy above the relaxed shape: 0.217 eV